# Reaction enthalpies from bond strengths, calculated (gas phase, 298.15 K, bond dissociation enthalpies in kcal/mol, ±0.5 kcal/mol)

NC(=O)C1CCC(=O)O1 + chloromethane (CCl) → methane (C) + NC(=O)C1CC(Cl)C(=O)O1
Broken: H-C in NC(=O)C1CCC(=O)O1 95.0, C-Cl in chloromethane (CCl) 83.6
Formed: H-C in methane (C) 104.7, C-Cl in NC(=O)C1CC(Cl)C(=O)O1 74.8
ΔH = 178.6 - 179.5 = -0.9 kcal/mol

CC(=O)CCCO + hydrogen peroxide (OO) → CC(=O)CCC(O)O + water (O)
Broken: C-H in CC(=O)CCCO 92.8, O-O in hydrogen peroxide (OO) 50.1
Formed: C-O in CC(=O)CCC(O)O 98.9, H-O in water (O) 118.6
ΔH = 142.9 - 217.5 = -74.6 kcal/mol